# Electron affinities of radicals (calculated, gas phase, 298.15 K, from a machine-learned potential, ±0.5 kcal/mol)

radical: anion | electron affinity (kcal/mol)
- C[C](N)C(C)=O: CC(=O)[C-](C)N | 21.7
- CC(=O)C(C)[NH]: CC(=O)C(C)[NH-] | 31.8
- [CH2]C(=O)C(C)N: [CH2-]C(=O)C(C)N | 46.8
- CNC(=O)[C](F)CS(C)(=O)=O: CNC(=O)[C-](F)CS(C)(=O)=O | 48.8
- [CH2]S(=O)(=O)CC(F)C(=O)NC: [CH2-]S(=O)(=O)CC(F)C(=O)NC | 64.2
- CNC(=O)C(F)[CH]S(C)(=O)=O: CNC(=O)C(F)[CH-]S(C)(=O)=O | 65.8
- C[N]C(=O)C(F)CS(C)(=O)=O: C[N-]C(=O)C(F)CS(C)(=O)=O | 79.8